Vibrations, calculated (gas phase, harmonic)

**c1cc2c(cc1CCC[C@@H]1CCCC[C@@H]3NC[C@@H]13)OCCC2, C20H29NO**

Vibrational wavenumbers, cm⁻¹: 11, 17, 29, 56, 78, 99, 105, 115, 128, 148, 183, 200, 238, 264, 275, 288, 292, 314, 341, 373, 396, 412, 424, 446, 473, 479, 481, 514, 537, 571, 621, 647, 654, 730, 734, 746, 758, 760, 787, 823, 834, 844, 881, 886, 891, 896, 917, 938, 948, 956, 960, 963, 981, 1002, 1015, 1033, 1036, 1049, 1056, 1069, 1079, 1096, 1100, 1105, 1109, 1129, 1139, 1147, 1153, 1164, 1178, 1180, 1211, 1219, 1224, 1227, 1246, 1246, 1254, 1265, 1276, 1283, 1288, 1293, 1303, 1313, 1324, 1330, 1337, 1342, 1345, 1360, 1367, 1368, 1373, 1381, 1382, 1386, 1394, 1401, 1415, 1417, 1435, 1464, 1483, 1486, 1487, 1491, 1494, 1494, 1498, 1510, 1510, 1517, 1520, 1545, 1622, 1670, 2970, 2981, 2996, 3000, 3003, 3010, 3020, 3025, 3026, 3028, 3031, 3034, 3038, 3042, 3049, 3063, 3068, 3070, 3075, 3080, 3088, 3089, 3095, 3103, 3121, 3161, 3179, 3182, 3515
Zero-point energy: 287.7 kcal/mol
Entropy at 298.15 K (vibrations below 60 cm^-1 counted as 60): 611.1 J/(mol K)
Rotational constants (GHz): 0.757, 0.085, 0.079

**c1cc2c(cc1CCC[C@@H]1CCCC[C@H]3NC[C@H]13)OCCC2, C20H29NO**

Vibrational wavenumbers, cm⁻¹: 7, 17, 23, 58, 75, 89, 104, 118, 161, 177, 184, 215, 256, 271, 284, 300, 308, 321, 343, 396, 399, 413, 423, 456, 475, 480, 488, 531, 536, 587, 621, 649, 677, 713, 724, 735, 747, 776, 795, 817, 824, 866, 875, 887, 893, 898, 918, 923, 932, 944, 959, 964, 965, 997, 1003, 1015, 1032, 1041, 1052, 1066, 1075, 1087, 1099, 1101, 1108, 1122, 1139, 1146, 1152, 1168, 1178, 1179, 1208, 1214, 1224, 1228, 1238, 1247, 1258, 1262, 1272, 1278, 1292, 1298, 1308, 1314, 1318, 1330, 1342, 1350, 1358, 1366, 1368, 1372, 1379, 1381, 1382, 1387, 1390, 1404, 1416, 1418, 1427, 1464, 1483, 1486, 1489, 1492, 1494, 1496, 1498, 1505, 1510, 1517, 1524, 1545, 1622, 1670, 2992, 2999, 3012, 3019, 3022, 3023, 3025, 3027, 3027, 3031, 3032, 3033, 3042, 3048, 3063, 3067, 3070, 3075, 3078, 3080, 3086, 3088, 3094, 3102, 3122, 3162, 3180, 3182, 3515
Zero-point energy: 288.0 kcal/mol
Entropy at 298.15 K (vibrations below 60 cm^-1 counted as 60): 604.0 J/(mol K)
Rotational constants (GHz): 0.506, 0.135, 0.118

**c1cc2c(cc1CO[C@@]13CCCC[C@H]1OCCC3)CCCC2, C20H28O2**

Vibrational wavenumbers, cm⁻¹: 10, 11, 48, 64, 96, 123, 135, 155, 160, 201, 220, 240, 283, 302, 310, 320, 326, 352, 371, 406, 422, 434, 435, 451, 458, 478, 515, 530, 550, 592, 603, 605, 622, 711, 737, 744, 775, 814, 829, 841, 852, 864, 882, 884, 893, 897, 920, 924, 929, 939, 964, 972, 985, 995, 1011, 1026, 1044, 1049, 1067, 1082, 1087, 1100, 1107, 1124, 1146, 1147, 1157, 1158, 1165, 1176, 1183, 1188, 1204, 1212, 1226, 1250, 1259, 1270, 1276, 1278, 1280, 1292, 1307, 1317, 1326, 1334, 1350, 1362, 1364, 1373, 1374, 1376, 1382, 1384, 1392, 1392, 1396, 1407, 1412, 1418, 1463, 1479, 1480, 1486, 1487, 1490, 1494, 1497, 1497, 1506, 1507, 1509, 1518, 1544, 1624, 1665, 2936, 2965, 2983, 3014, 3014, 3015, 3023, 3023, 3029, 3030, 3033, 3040, 3044, 3056, 3068, 3070, 3071, 3079, 3079, 3083, 3085, 3088, 3095, 3108, 3108, 3143, 3161, 3202
Zero-point energy: 280.6 kcal/mol
Entropy at 298.15 K (vibrations below 60 cm^-1 counted as 60): 585.0 J/(mol K)
Rotational constants (GHz): 0.612, 0.129, 0.125

**c1cc2c(cc1N[C@@H]1C[C@@H]3CCCN[C@H]3C1)OCCC2, C17H24N2O**

Vibrational wavenumbers, cm⁻¹: 22, 33, 52, 80, 105, 138, 161, 191, 219, 237, 266, 302, 338, 342, 348, 354, 404, 438, 445, 461, 472, 482, 485, 522, 538, 589, 602, 630, 640, 653, 719, 748, 775, 801, 807, 828, 854, 861, 877, 885, 893, 895, 922, 951, 953, 957, 963, 982, 994, 1031, 1045, 1077, 1087, 1093, 1099, 1108, 1131, 1144, 1152, 1153, 1173, 1189, 1202, 1212, 1218, 1233, 1237, 1248, 1254, 1273, 1282, 1286, 1299, 1313, 1315, 1329, 1342, 1346, 1357, 1362, 1372, 1378, 1380, 1381, 1391, 1411, 1418, 1429, 1452, 1479, 1483, 1485, 1489, 1493, 1494, 1498, 1509, 1511, 1518, 1554, 1631, 1675, 2900, 2935, 2998, 3008, 3011, 3016, 3021, 3028, 3038, 3047, 3048, 3071, 3075, 3084, 3089, 3101, 3103, 3111, 3120, 3162, 3182, 3214, 3517, 3600
Zero-point energy: 245.5 kcal/mol
Entropy at 298.15 K (vibrations below 60 cm^-1 counted as 60): 544.7 J/(mol K)
Rotational constants (GHz): 0.996, 0.130, 0.122

**c1cc2c(cc1NC[C@@H]1CCC[C@@H]3CSC[C@@H]31)CCCC2, C19H27NS**

Vibrational wavenumbers, cm⁻¹: 17, 25, 48, 68, 93, 112, 123, 146, 160, 191, 211, 229, 248, 294, 304, 322, 336, 360, 389, 418, 435, 449, 458, 464, 501, 543, 544, 577, 590, 616, 617, 623, 712, 719, 745, 762, 767, 801, 817, 836, 842, 863, 872, 884, 900, 913, 923, 937, 958, 960, 962, 966, 985, 1010, 1012, 1031, 1062, 1086, 1088, 1100, 1107, 1112, 1121, 1129, 1146, 1158, 1162, 1180, 1185, 1196, 1214, 1219, 1230, 1241, 1258, 1266, 1274, 1279, 1281, 1285, 1301, 1314, 1320, 1335, 1354, 1355, 1367, 1370, 1374, 1380, 1384, 1386, 1390, 1393, 1406, 1416, 1453, 1481, 1488, 1489, 1493, 1495, 1496, 1500, 1506, 1513, 1514, 1526, 1554, 1632, 1666, 2964, 2978, 3010, 3014, 3016, 3017, 3022, 3023, 3028, 3029, 3042, 3050, 3060, 3062, 3065, 3068, 3070, 3074, 3081, 3082, 3084, 3113, 3120, 3157, 3175, 3181, 3572
Zero-point energy: 268.6 kcal/mol
Entropy at 298.15 K (vibrations below 60 cm^-1 counted as 60): 584.6 J/(mol K)
Rotational constants (GHz): 0.670, 0.106, 0.103

**c1cc2c(cc1NCC1CCOCC1)CCCC2, C16H23NO**

Vibrational wavenumbers, cm⁻¹: 23, 34, 38, 81, 119, 124, 170, 205, 239, 247, 290, 306, 328, 358, 380, 412, 428, 441, 443, 451, 476, 510, 540, 576, 595, 605, 630, 712, 730, 748, 815, 816, 830, 836, 867, 875, 883, 916, 924, 930, 961, 963, 980, 1000, 1006, 1012, 1038, 1085, 1090, 1106, 1124, 1139, 1145, 1158, 1172, 1182, 1185, 1198, 1202, 1231, 1250, 1263, 1270, 1279, 1287, 1298, 1313, 1318, 1333, 1350, 1357, 1366, 1374, 1381, 1386, 1387, 1391, 1406, 1407, 1424, 1456, 1475, 1480, 1487, 1488, 1496, 1501, 1503, 1506, 1512, 1519, 1555, 1631, 1666, 2975, 2978, 3012, 3012, 3012, 3019, 3023, 3024, 3029, 3034, 3065, 3067, 3070, 3073, 3079, 3083, 3085, 3105, 3107, 3156, 3173, 3175, 3606
Zero-point energy: 230.1 kcal/mol
Entropy at 298.15 K (vibrations below 60 cm^-1 counted as 60): 528.0 J/(mol K)
Rotational constants (GHz): 0.780, 0.197, 0.182